Calculated tautomers (gas phase, 298.15 K, ±1.4 to 3 kJ/mol)

tautomer A: tautomer B; ΔH (A to B) (kJ/mol); ΔG (A to B) (kJ/mol)
- C=CCC(O)=Nc1cccc(CC)c1: C=CCC(=O)Nc1cccc(CC)c1; -46; -48
- C=CC=C(O)Nc1cccc(CC)c1: C=CCC(=O)Nc1cccc(CC)c1; -81; -80
- CC(O)=NCOC(O)=C(N)c1ccccc1: CC(=O)NCOC(=O)C(N)c1ccccc1; -152; -151
- C=C(O)NCOC(O)C(=N)c1ccccc1: CC(=O)NCOC(=O)C(N)c1ccccc1; -180; -183
- CC(O)=NCOC(O)C(=N)c1ccccc1: CC(=O)NCOC(=O)C(N)c1ccccc1; -127; -132
- C=C(O)NCOC(=O)C(N)c1ccccc1: CC(=O)NCOC(=O)C(N)c1ccccc1; -99; -100
- CS(=O)C(O)C(O)=CO: CS(=O)C(O)C(O)C=O; -17; -18
- CS(=O)C(O)C(=O)CO: CS(=O)C(O)C(O)C=O; 16; 15
- CS(=O)C(O)=C(O)CO: CS(=O)C(O)C(O)C=O; -28; -26
- CS(=O)C(=O)C(O)CO: CS(=O)C(O)C(O)C=O; -8; -8
- CC(C)(C)N1CCC(=C(O)O)CC1: CC(C)(C)N1CCC(C(=O)O)CC1; -108; -106
- N=C(O)c1ccc(C2CC2)o1: NC(=O)c1ccc(C2CC2)o1; -46; -50
- NC(O)=c1ccc(=C2CC2)o1: NC(=O)c1ccc(C2CC2)o1; -189; -188
- NC(=O)C1C=CC(=C2CC2)O1: NC(=O)c1ccc(C2CC2)o1; -108; -108
- N=C(O)C1C=CC(=C2CC2)O1: NC(=O)c1ccc(C2CC2)o1; -161; -163
- CC(C)=C1Nc2ccc(C(C)C)cc2N1: CC(C)c1ccc2nc(C(C)C)[nH]c2c1; -87; -80
- CC(C)c1ccc2[nH]c(C(C)C)nc2c1: CC(C)c1ccc2nc(C(C)C)[nH]c2c1; 0; 0
- COc1ccc(C=C(O)C(O)=CC#N)cc1: COc1ccc(CC(=O)C(=O)CC#N)cc1; -33; -37
- COc1ccc(CC(=O)C(O)=CC#N)cc1: COc1ccc(CC(=O)C(=O)CC#N)cc1; 0; -3
- COc1ccc(C=C(O)C(=O)CC#N)cc1: COc1ccc(CC(=O)C(=O)CC#N)cc1; 6; 2
- COC(=O)C1=CC=C(S(C)(=O)=O)CC1=S: COC(=O)c1ccc(S(C)(=O)=O)cc1S; -119; -116
- COC(=O)C1C=CC(S(C)(=O)=O)=CC1=S: COC(=O)c1ccc(S(C)(=O)=O)cc1S; -126; -124
- C=C(O)NCOc1cccc(Cl)c1: CC(=O)NCOc1cccc(Cl)c1; -108; -111
- CC(O)=NCOc1cccc(Cl)c1: CC(=O)NCOc1cccc(Cl)c1; -50; -54
- C=COC(O)=CCCl: C=COC(=O)CCCl; -100; -100
- COc1nnn[nH]1: COc1nn[nH]n1; -1; -1
- NC(O)=CC(S)C(O)=NCC=O: NC(=O)CC(S)C(=O)NCC=O; -149; -146
- NC(=O)CC(S)=C(O)NCC=O: NC(=O)CC(S)C(=O)NCC=O; -78; -73
- NC(O)=CC(S)=C(O)NC=CO: NC(=O)CC(S)C(=O)NCC=O; -194; -195
- NC(O)=CC(S)=C(O)NCC=O: NC(=O)CC(S)C(=O)NCC=O; -174; -170